**Computed tautomeric equilibria (isolated molecules, 298.15 K, from a machine-learned potential, ±3 kJ/mol)**

tautomer A	tautomer B	ΔH (A to B) (kJ/mol)	ΔG (A to B) (kJ/mol)
C=C(O)COC(O)=CCc1ccccc1	CC(=O)COC(=O)CCc1ccccc1	-159	-160
CC(O)=COC(O)=CCc1ccccc1	CC(=O)COC(=O)CCc1ccccc1	-149	-149
CC(O)=COC(=O)CCc1ccccc1	CC(=O)COC(=O)CCc1ccccc1	-34	-35
C=C(O)COC(=O)CCc1ccccc1	CC(=O)COC(=O)CCc1ccccc1	-43	-44